Computed vibrations (isolated molecules, harmonic)

NC(=O)c1cnc(Br)o1, C4H3BrN2O2:

Harmonic vibrations (cm^-1): 68, 122, 127, 183, 259, 274, 336, 436, 531, 545, 626, 672, 687, 766, 890, 953, 984, 1094, 1136, 1163, 1200, 1309, 1394, 1519, 1616, 1652, 1766, 3292, 3611, 3751
Zero-point energy: 47.1 kcal/mol
Entropy at 298.15 K (vibrations below 60 cm^-1 counted as 60): 388.6 J/(mol K)
Rotational constants (GHz): 3.612, 0.532, 0.464

FC(F)(F)c1nnc(Oc2nc(Br)ns2)c(Cl)n1, C6BrClF3N5OS:

Harmonic vibrations (cm^-1): 21, 26, 54, 56, 88, 134, 143, 160, 180, 190, 280, 298, 318, 324, 343, 431, 439, 445, 465, 505, 556, 583, 595, 657, 688, 691, 693, 711, 755, 813, 817, 840, 910, 950, 1116, 1165, 1212, 1214, 1235, 1261, 1273, 1350, 1419, 1425, 1478, 1529, 1568, 1594
Zero-point energy: 48.6 kcal/mol
Entropy at 298.15 K (vibrations below 60 cm^-1 counted as 60): 536.4 J/(mol K)
Rotational constants (GHz): 0.722, 0.100, 0.089

OCCc1cnc(/C=N/O)c2ncccc12, C11H11N3O2:

Harmonic vibrations (cm^-1): 30, 59, 73, 99, 118, 134, 170, 193, 239, 282, 315, 329, 373, 400, 438, 443, 458, 472, 510, 536, 542, 633, 658, 687, 702, 809, 820, 842, 866, 875, 935, 947, 969, 972, 984, 1005, 1035, 1048, 1067, 1088, 1093, 1167, 1191, 1213, 1239, 1258, 1283, 1316, 1330, 1358, 1371, 1396, 1402, 1418, 1439, 1451, 1490, 1494, 1512, 1538, 1591, 1622, 1648, 1672, 3026, 3050, 3099, 3110, 3156, 3168, 3180, 3203, 3223, 3832, 3838
Zero-point energy: 132.3 kcal/mol
Entropy at 298.15 K (vibrations below 60 cm^-1 counted as 60): 495.4 J/(mol K)
Rotational constants (GHz): 0.873, 0.355, 0.270